# Conformers (computed, isolated molecules, atoms numbered as in the SMILES, hydrogens last, ±0.004 eV)

## C=C[C@@H](OC(=O)CC(C)=O)[N+](=O)[O-]

conformer: shape | ΔE (eV)
1: C1-C2-C3-O4 2°; C2-C3-O4-C5 -169°; C3-O4-C5-O6 2°; O4-C5-C7-C8 35°; C5-C7-C8-C9 69° | 0.000
2: C1-C2-C3-O4 135°; C2-C3-O4-C5 -171°; C3-O4-C5-O6 1°; O4-C5-C7-C8 84°; C5-C7-C8-C9 46° | 0.013
3: C1-C2-C3-O4 136°; C2-C3-O4-C5 -172°; C3-O4-C5-O6 -1°; O4-C5-C7-C8 57°; C5-C7-C8-C9 54° | 0.020
4: C1-C2-C3-O4 3°; C2-C3-O4-C5 -168°; C3-O4-C5-O6 6°; O4-C5-C7-C8 -174°; C5-C7-C8-C9 -72° | 0.022

## C=C[C@@H](OC(=O)CC(C)=O)c1ccc(N)cc1

1: C1-C2-C3-O4 -137°; C2-C3-O4-C5 -156°; C3-O4-C5-O6 9°; O4-C5-C7-C8 78°; C5-C7-C8-C9 43° | 0.000
2: C1-C2-C3-O4 122°; C2-C3-O4-C5 -158°; C3-O4-C5-O6 8°; O4-C5-C7-C8 77°; C5-C7-C8-C9 42° | 0.014
3: C1-C2-C3-O4 0°; C2-C3-O4-C5 -152°; C3-O4-C5-O6 4°; O4-C5-C7-C8 -156°; C5-C7-C8-C9 -75° | 0.036
4: C1-C2-C3-O4 -1°; C2-C3-O4-C5 -154°; C3-O4-C5-O6 5°; O4-C5-C7-C8 -161°; C5-C7-C8-C9 -74° | 0.036
5: C1-C2-C3-O4 3°; C2-C3-O4-C5 -93°; C3-O4-C5-O6 2°; O4-C5-C7-C8 -85°; C5-C7-C8-C9 -173° | 0.059